**Geometry (calculated, gas phase, Å, at the energy minimum)**

30
C15H11N3O
H -2.23 2.87 -0.64
H 2.37 -4.65 1.62
C -0.56 -5.14 -0.03
H -1.33 1.24 0.59
C -0.15 -2.79 0.31
C 1.44 -4.42 1.12
N -1.02 5.98 -1.11
C 2.13 4.36 -0.60
C -0.95 -3.82 -0.18
C -1.49 3.66 -0.70
H 1.45 1.91 -0.50
C 1.05 -3.09 0.96
H 0.38 -0.39 1.72
H -1.18 -5.94 -0.41
C 0.27 -0.26 0.63
H 1.68 -2.31 1.35
H -2.91 5.23 -1.10
H 0.94 -6.47 0.75
C 0.64 -5.44 0.63
C 0.41 2.06 -0.25
C -1.87 4.96 -0.97
N 3.26 4.17 -0.49
H 1.28 -0.36 0.21
C 0.70 4.50 -0.72
O -1.68 -1.14 -0.41
C -0.14 3.39 -0.55
C -0.29 1.08 0.32
H -1.87 -3.56 -0.68
N 0.28 5.75 -0.99
C -0.61 -1.38 0.12

Structure: N#Cc1nnccc1/C=C/CC(=O)c1ccccc1

26
C10H13BO2
H 1.08 1.73 0.87
H -0.07 -0.88 -3.08
H -1.18 -3.66 0.51
B -0.58 0.43 2.68
H -1.26 -2.14 2.44
C 0.06 -0.85 -0.96
C -0.85 -2.64 0.40
C 0.49 1.45 -0.00
O 0.37 1.35 3.02
C -0.38 -2.17 -0.81
C 1.27 1.72 -1.28
H -0.47 1.48 -2.52
H -2.29 -0.33 3.23
C 0.55 -0.41 -2.31
H 1.40 2.80 -1.41
H -0.39 2.10 0.02
H 2.27 1.29 -1.20
C -0.47 -0.44 1.38
H 1.04 1.38 -3.41
H 0.14 1.78 3.85
C 0.56 1.10 -2.47
C -0.90 -1.77 1.49
O -1.63 0.28 3.55
C 0.03 0.02 0.14
H -0.35 -2.83 -1.67
H 1.57 -0.78 -2.46

Structure: OB(O)c1cccc2c1CCCC2

48
C18H26N2O2
H 0.03 -2.20 -4.42
H -2.16 -0.07 0.97
C -1.99 0.95 2.85
H -2.09 2.50 4.31
H 0.87 -4.52 -4.15
H -1.61 1.97 -0.41
H 0.85 1.79 -0.94
C -0.38 4.32 3.06
H -0.74 4.81 3.96
C -1.57 0.74 1.39
H -2.47 3.92 2.49
C 0.66 0.74 -1.16
H -0.78 -3.55 -2.57
O -1.11 3.10 1.17
H 2.90 -2.37 -3.43
C 0.21 -0.11 -0.17
C -0.08 0.36 1.24
H 2.44 -2.87 -5.04
C 0.19 -1.91 -1.61
H -2.94 2.26 0.72
C 0.89 0.22 -2.43
H 1.27 3.05 2.50
H 1.39 3.67 4.15
C 0.70 3.30 3.40
N -0.02 -1.41 -0.39
H 1.01 -5.24 -1.81
N -0.06 2.15 3.92
O 0.28 -0.65 2.17
H 0.13 -1.48 1.71
H -0.06 5.07 2.34
H 1.25 0.85 -3.23
H 0.36 1.26 3.67
C -1.87 2.03 0.64
H 1.19 -0.91 -4.71
H 0.53 1.23 1.45
H -0.52 -3.73 -0.84
H -3.08 0.99 2.87
H -1.69 0.10 3.46
C -1.49 3.44 2.50
H 2.01 -3.87 -1.40
C 2.07 -2.76 -4.02
C 1.67 -4.14 -3.51
H 2.52 -4.82 -3.64
C 1.20 -4.20 -2.06
C -1.45 2.24 3.46
C -0.06 -3.39 -1.77
C 0.66 -1.13 -2.67
C 0.94 -1.73 -4.02

Structure: O[C@@H](c1ccc2c(n1)CCCCC2)[C@@H]1CO[C@@H]2CCN[C@@H]2C1

23
C8H11FO3
H 0.02 2.85 -1.47
C -0.83 -1.10 0.08
C 1.33 -1.08 1.02
O 0.50 -1.37 -0.07
H -2.61 -1.03 -1.02
C 1.30 0.34 1.52
C 1.07 0.36 3.02
H 0.54 0.93 1.01
H 2.28 0.77 1.31
H -1.98 1.50 -1.73
C 0.08 1.82 -1.78
F 1.20 1.67 3.46
C -1.01 1.07 -1.93
C -1.57 -1.27 -1.22
O -1.31 -0.80 1.14
C -0.99 -0.38 -2.32
H -1.58 -0.53 -3.22
H 1.07 1.41 -1.96
H -1.50 -2.32 -1.51
O 2.08 -1.92 1.40
H 1.81 -0.25 3.53
H 0.07 0.02 3.26
H 0.03 -0.69 -2.54

Structure: C=CCCC(=O)OC(=O)CCF